Computed positions (pm) and forces (nN, ±0.014), distorted molecules. Atoms in the order of the SMILES, hydrogens last

C#CCCC(=O)OC(=O)Cc1cccs1

Energy above the relaxed shape: 1126 zJ

atom x y z Fx Fy Fz
C1 191.9 179.4 -362.8 5.127 11.229 -13.125
C2 146.3 111.3 -282.1 -0.661 -3.084 4.406
C3 101.2 51.9 -167.9 -3.128 -8.616 0.818
C4 -3.3 -65.1 -208.8 -0.623 2.919 5.047
C5 -62.1 -147.2 -77.1 -8.804 5.779 -12.101
O6 -185.7 -161.3 -79.4 4.235 -0.623 2.467
O7 26.7 -194.6 -4.6 7.020 -3.055 -0.477
C8 9.7 -251.0 113.3 -4.695 6.076 6.302
O9 47.8 -353.5 150.1 2.095 -4.810 0.001
C10 -64.1 -142.6 207.4 -9.103 -24.604 2.911
C11 -48.8 -20.7 173.5 5.846 13.742 1.468
C12 -132.1 78.3 143.8 -2.772 4.595 -2.172
C13 -77.0 207.9 160.8 4.775 -6.593 1.797
C14 59.5 197.9 201.8 -5.605 15.914 -3.107
S15 101.2 55.1 225.2 5.230 -12.001 2.354
H16 219.6 262.4 -449.9 -1.277 -4.904 4.738
H17 62.0 116.2 -99.7 -2.741 3.312 2.619
H18 159.7 -10.4 -107.9 4.033 -0.530 0.825
H19 -79.4 0.0 -249.6 -1.509 -1.686 -0.537
H20 41.3 -132.0 -279.2 0.344 -0.590 -0.564
H21 -188.8 -166.8 172.3 5.269 0.483 1.301
H22 -71.8 -218.4 315.6 1.061 5.185 -3.836
H23 -226.0 65.8 90.2 -0.115 -0.441 0.930
H24 -108.9 287.5 112.8 -2.998 6.210 -2.606
H25 118.3 298.5 200.3 -1.008 -3.909 0.544

C#C[C@@H]1COC(=O)[C@@H]1[S@@](C)=O

Energy above the relaxed shape: 506 zJ

atom x y z Fx Fy Fz
C1 256.1 169.4 18.6 -1.128 0.175 -0.237
C2 133.7 166.4 10.2 6.307 -1.946 -1.775
C3 -1.0 135.7 -20.7 -4.364 2.924 0.903
C4 -68.8 195.8 115.9 -9.089 -16.848 -11.756
O5 -70.4 78.2 192.9 1.376 2.893 7.195
C6 -49.0 -35.3 135.7 -2.924 -7.767 0.906
O7 -52.6 -148.8 192.0 0.890 6.448 -2.214
C8 -55.2 -13.0 -9.4 7.852 1.810 -1.851
S9 69.8 -119.7 -101.9 -0.444 -2.128 9.865
C10 -26.9 -264.9 -95.0 -2.891 -3.487 -7.602
O11 70.8 -74.4 -232.5 0.215 3.556 -9.891
H12 365.0 172.8 16.3 -1.639 0.161 0.415
H13 -36.2 191.3 -114.9 0.782 -1.517 2.287
H14 -38.9 278.9 139.0 6.615 12.936 6.250
H15 -172.3 204.7 82.9 -0.608 0.869 0.603
H16 -146.3 -22.4 -57.3 -3.222 -0.405 -1.026
H17 -53.6 -289.3 1.4 0.002 -1.273 3.614
H18 -132.0 -256.2 -152.0 3.583 0.570 1.541
H19 25.9 -351.8 -157.6 -1.314 3.027 2.769

CP(C)/C=C/[C@@H]1C[C@H]1OC(F)(F)F

Energy above the relaxed shape: 172 zJ

atom x y z Fx Fy Fz
C1 334.1 -41.3 -89.7 -0.987 -3.016 -2.078
P2 255.1 110.2 -42.0 -2.873 0.592 -0.616
C3 266.2 200.0 -201.9 3.788 -0.941 -0.306
C4 78.0 53.6 -63.5 2.638 -0.506 -0.384
C5 -7.6 64.7 35.2 -4.196 1.988 2.385
C6 -157.2 27.7 24.1 5.728 1.767 6.475
C7 -254.8 108.5 100.8 -3.687 -2.569 -0.795
C8 -214.6 -27.4 156.1 -0.295 1.934 -1.325
O9 -310.3 -129.3 144.6 0.245 -2.564 0.101
C10 -255.2 -257.0 131.1 -3.124 2.000 7.097
F11 -177.1 -286.6 247.1 -1.567 0.718 -3.849
F12 -188.0 -269.0 25.8 3.177 -0.943 -3.118
F13 -355.3 -344.9 131.4 0.724 0.763 -0.035
H14 312.8 -118.5 -18.4 0.240 -0.354 1.417
H15 294.9 -91.6 -182.3 0.495 1.502 0.549
H16 439.5 -30.5 -98.8 1.455 0.147 -0.088
H17 210.2 291.1 -190.6 -0.224 0.603 -0.719
H18 238.0 135.4 -286.5 -0.568 0.696 0.482
H19 378.2 220.8 -219.2 -2.635 0.167 0.470
H20 43.2 -1.7 -150.7 0.583 0.347 -0.456
H21 18.9 121.3 129.6 -0.357 -1.318 -1.704
H22 -187.9 -25.4 -55.9 -1.468 -2.130 -4.274
H23 -358.4 109.5 59.4 1.624 0.225 0.630
H24 -228.6 193.6 157.3 0.784 1.185 0.495
H25 -160.6 -27.1 249.7 0.500 -0.293 -0.352

CC#CCN(C)/C=C/c1ccc(C)cc1

Energy above the relaxed shape: 109 zJ

atom x y z Fx Fy Fz
C1 -80.5 318.8 388.0 0.005 0.056 0.024
C2 -133.6 189.1 347.4 7.608 18.075 5.768
C3 -175.2 91.0 316.1 -8.931 -21.508 -6.877
C4 -227.6 -49.1 269.4 1.206 2.500 0.749
N5 -125.4 -131.6 206.6 -0.188 0.371 0.274
C6 -18.4 -172.1 295.1 -0.066 -0.002 0.013
C7 -89.6 -92.7 78.6 -0.078 0.028 -0.076
C8 32.2 -103.2 22.6 0.042 -0.015 0.032
C9 61.4 -70.6 -117.0 -0.027 0.021 -0.030
C10 -36.9 -62.7 -216.3 0.067 0.009 -0.030
C11 -4.2 -28.4 -346.9 -0.007 -0.009 0.023
C12 127.5 -2.5 -384.4 0.004 -0.013 0.022
C13 163.4 31.7 -526.2 -0.041 0.013 -0.011
C14 226.0 -12.1 -286.0 0.020 0.020 -0.001
C15 193.7 -45.5 -155.3 0.010 -0.014 -0.023
H16 -158.8 394.4 386.2 0.032 -0.007 0.011
H17 -1.3 350.6 320.5 0.014 0.010 0.013
H18 -39.9 314.3 488.9 0.000 0.013 -0.034
H19 -267.8 -103.7 354.8 0.142 0.257 0.054
H20 -309.0 -36.0 198.1 0.136 0.236 0.080
H21 35.2 -255.7 250.8 0.033 -0.030 0.001
H22 -61.4 -204.4 389.7 0.017 0.005 -0.020
H23 52.5 -90.8 314.5 -0.004 0.018 -0.005
H24 -172.6 -53.0 21.2 0.038 -0.017 0.021
H25 116.3 -135.5 82.5 -0.006 -0.006 -0.006
H26 -139.8 -85.4 -192.2 -0.031 -0.008 0.012
H27 -82.5 -23.2 -421.5 0.009 0.004 0.003
H28 74.3 52.8 -585.1 0.013 -0.006 0.010
H29 228.1 119.3 -530.3 0.014 0.012 0.000
H30 216.5 -50.5 -574.2 0.006 -0.013 -0.005
H31 329.4 7.1 -312.2 -0.023 -0.008 0.010
H32 272.1 -51.7 -80.7 -0.011 0.006 -0.009

C=C/C=C(/CCl)C(=O)P(C)C

Energy above the relaxed shape: 26 zJ

atom x y z Fx Fy Fz
C1 191.1 -228.2 198.7 -1.686 -0.817 -0.249
C2 96.4 -142.6 155.7 2.478 0.794 0.073
C3 132.4 -4.1 129.6 -3.194 1.211 -1.146
C4 52.6 94.5 78.7 -0.376 -0.751 -0.381
C5 100.9 236.9 63.8 1.578 -1.699 0.889
Cl6 118.1 279.9 -108.6 0.077 0.073 -0.254
C7 -94.6 78.7 33.3 2.833 -1.205 0.514
O8 -171.9 165.9 61.7 -1.402 1.427 0.283
P9 -149.9 -72.2 -58.3 0.698 -0.328 -0.497
C10 -13.4 -84.5 -183.0 0.102 -0.868 -0.353
C11 -279.2 7.5 -157.2 -0.475 0.471 -0.680
H12 293.3 -199.7 216.1 0.203 0.218 0.069
H13 162.0 -331.7 214.8 0.489 0.251 0.099
H14 -2.9 -175.0 135.6 -0.966 -0.427 0.010
H15 229.5 27.3 155.5 1.907 0.192 0.617
H16 27.5 302.4 104.9 -0.594 0.881 0.368
H17 199.8 250.8 113.2 -1.255 -0.075 -0.714
H18 77.5 -124.4 -138.1 -0.091 0.122 0.297
H19 -40.4 -156.9 -261.9 -0.224 0.587 0.581
H20 10.9 10.7 -229.2 -0.128 0.225 -0.039
H21 -321.7 -64.1 -227.5 0.065 -0.138 0.134
H22 -242.1 93.1 -214.8 -0.041 -0.221 0.375
H23 -358.8 40.9 -90.9 0.007 0.079 0.006

C=CCC[C@@](O)(OC)Oc1ccccc1

Energy above the relaxed shape: 224 zJ

atom x y z Fx Fy Fz
C1 300.7 142.7 129.7 0.022 0.029 0.017
C2 265.5 167.1 3.4 -0.008 -0.060 0.021
C3 194.4 68.9 -84.6 0.003 0.041 0.004
C4 56.0 114.5 -131.2 -0.032 0.001 0.004
C5 -43.7 136.7 -18.1 -0.061 0.082 0.038
O6 -14.7 249.2 57.8 0.062 -0.026 -0.004
O7 -167.6 154.2 -75.8 0.036 0.000 0.010
C8 -273.4 179.4 16.4 -0.034 -0.038 -0.043
O9 -42.2 29.7 76.8 -0.054 0.052 -0.186
C10 -61.1 -100.4 37.8 0.038 1.586 0.130
C11 -135.1 -140.5 -73.2 -0.023 -0.034 -0.088
C12 -149.2 -276.7 -99.5 -0.940 -0.020 -1.361
C13 -92.5 -372.2 -16.4 -4.318 -0.157 -6.613
C14 -28.8 -316.2 81.9 7.701 -12.949 11.478
C15 -4.0 -195.7 122.0 -0.366 8.074 -0.343
H16 278.5 47.5 176.1 0.000 -0.019 0.008
H17 353.0 216.3 189.2 -0.015 -0.004 -0.020
H18 288.5 263.8 -40.1 -0.001 0.036 -0.024
H19 254.8 52.3 -174.0 0.013 -0.012 -0.019
H20 186.5 -26.9 -33.3 0.003 -0.008 0.009
H21 15.1 40.7 -199.9 0.010 0.003 0.015
H22 62.0 209.3 -184.8 0.005 -0.005 -0.008
H23 68.3 232.3 104.0 -0.049 0.019 -0.022
H24 -257.4 272.8 69.4 0.021 0.039 0.018
H25 -282.3 97.7 87.9 -0.006 -0.003 0.006
H26 -363.6 185.5 -43.7 0.008 0.002 0.010
H27 -181.7 -67.1 -137.0 0.016 -0.019 0.016
H28 -206.5 -307.5 -185.8 -0.112 0.144 -0.168
H29 -104.8 -477.4 -37.6 0.353 0.131 0.530
H30 24.4 -403.9 161.2 -2.264 3.755 -3.395
H31 51.8 -161.8 208.1 -0.011 -0.636 -0.024